**Electron affinities of radicals (calculated, isolated molecules, 298.15 K, ±0.5 kcal/mol)**

radical: anion | electron affinity (kcal/mol)
- [CH2]C(=O)Nc1cc(O)on1: [CH2-]C(=O)Nc1cc(O)on1 | 49.0
- [O]CC1CC(Cc2ccccc2)CO1: [O-]CC1CC(Cc2ccccc2)CO1 | 53.9
- [CH2]C(=O)Nc1ccc(C(=O)O)[nH]1: [CH2-]C(=O)Nc1ccc(C(=O)O)[nH]1 | 54.4
- CC(=O)NC1=CC=C(C(=O)O)[N]1: CC(=O)Nc1ccc(C(=O)O)[n-]1 | 64.7
- CC(=O)[N]c1ccc(C(=O)O)[nH]1: CC(=O)[N-]c1ccc(C(=O)O)[nH]1 | 64.8
- CC(=O)Nc1cc([O])on1: CC(=O)Nc1cc([O-])on1 | 66.9
- CC(=O)[N]c1cc(O)on1: CC(=O)[N-]c1cc(O)on1 | 71.7
- CC(=O)Nc1ccc(C([O])=O)[nH]1: CC(=O)Nc1ccc(C(=O)[O-])[nH]1 | 82.9